Geometry, computed (isolated molecules, Å, at the energy minimum)

**COCC[C@H](C(=O)O)S(C)(=O)=O, C6H12O5S**

Rotational constants (GHz): 1.197, 0.551, 0.472

24
COCC[C@H](C(=O)O)S(C)(=O)=O
H -0.461 2.420 -2.896
H -1.881 1.442 -3.331
C 0.634 0.987 1.200
H 0.663 -1.596 -1.069
C -1.279 -1.435 2.661
H -0.906 -0.128 0.223
H -1.270 -2.273 3.354
H 1.202 1.379 -1.516
H -0.306 1.103 -4.080
O 1.320 -1.488 2.512
O -0.570 0.504 -2.115
O 1.691 1.516 0.997
H 2.030 -0.675 -0.429
H 1.363 0.074 -2.703
H -1.222 -0.491 3.191
H -2.154 -1.485 2.019
C 0.138 -0.262 0.509
C 0.979 -0.618 -0.711
S 0.169 -1.647 1.674
O -0.006 -2.844 0.907
H 0.136 2.236 2.496
C -0.809 1.417 -3.161
C 0.809 0.403 -1.817
O -0.269 1.463 2.083

**NC[C@H](O)C(=O)OCC(=O)O, C5H9NO5**

Rotational constants (GHz): 2.051, 0.702, 0.624

20
NC[C@H](O)C(=O)OCC(=O)O
H 1.938 -2.002 0.282
O -0.112 -1.745 0.108
O -0.775 0.197 1.027
H -2.753 0.561 1.151
O -3.488 -0.243 -1.262
H 0.857 0.890 -1.446
H 1.265 1.835 0.677
O 2.455 -1.281 0.660
H -3.545 -0.071 -2.210
C 0.149 -0.708 0.662
C -2.093 -0.113 0.613
C 1.548 -0.269 1.018
O -1.419 0.562 -1.605
H 2.346 0.210 -1.498
H -2.353 -1.144 0.847
N 1.817 0.995 -1.143
C -2.255 0.113 -0.872
C 1.906 1.039 0.302
H 1.580 -0.103 2.100
H 2.931 1.275 0.587